Enthalpies of isomers (calculated, gas phase, 298.15 K)

C12H11F3OS (±1.1 kJ/mol):

isomer: ΔH relative to the lowest isomer listed (kJ/mol)
- C=C(/C=C/[S@](C)=O)c1ccc(C(F)(F)F)cc1: 0
- C=C(/C=C\[S@](C)=O)c1ccc(C(F)(F)F)cc1: 20

C9H13NOSi (±2 kJ/mol):

- Nc1ccc(CC(=O)C[SiH3])cc1: 0
- Nc1ccc(/C=C(\O)C[SiH3])cc1: 38
- Nc1ccc(C/C(O)=C/[SiH3])cc1: 40
- Nc1ccc([C@H](O)/C=C/[SiH3])cc1: 75
- Nc1ccc(/C=C/[C@H](O)[SiH3])cc1: 83
- COc1ccc(C/N=C/[SiH3])cc1: 149
- C=C[C@H]([SiH3])N/C=C\c1ccco1: 205
- C=C[C@H](N/C=C/[SiH3])c1ccco1: 207

C12H17N3O2S2 (±3 kJ/mol):

- O=S(=O)(Nc1cncnc1)[C@H]1CCC[C@H]2SCC[C@@H]21: 0
- O=C(Nc1csnn1)[C@H]1OCCCS[C@@H]2CCC[C@@H]21: 61
- CS[C@]1(C(=O)N[C@@H]2CC[C@H](NO)C2)Cc2ncsc21: 239
- OCC[C@H]1CSC[C@]2(OCc3cnncn3)[C@H]1[C@H]2S: 262

C11H16S (±2 kJ/mol):

- Cc1cccc(SCC(C)C)c1: 0
- CSc1ccccc1C(C)(C)C: 23

C17H24ClN3O2 (±1.4 kJ/mol):

- C=C[C@H]1N[C@H](C)C[C@H]2[C@@H]1[C@](Cl)(CC(=O)c1cnco1)C[C@@H]2NC: 0
- C=C[C@H]1N[C@H](C)C[C@H]2[C@@H]1[C@](Cl)(CC(=O)c1cnco1)C[C@H]2NC: 0
- C=C[C@H]1N[C@H](C)C[C@H]2[C@H]1[C@@](Cl)(CC(=O)c1cnco1)C[C@@H]2NC: 8
- C=C[C@H]1N[C@H](C)C[C@H]2[C@H]1[C@](Cl)(CC(=O)c1cnco1)C[C@H]2NC: 12

C6H9NO3 (±0.8 kJ/mol):

- CC(=O)/C=C\[C@H](O)C(N)=O: 0
- CC(=O)/C=C/[C@H](O)C(N)=O: 13